**Computed deprotonation enthalpies (isolated molecules, 298.15 K, from a machine-learned potential, ±0.6 kcal/mol)**

Cc1ccc2c([N+](=O)[O-])c[nH]c2c1:

ion formed: atom | deprotonation enthalpy (kcal/mol)
Cc1ccc2c([N+](=O)[O-])c[n-]c2c1: N | 328.6

Cc1ccc2cc[nH]c2c1:

Cc1ccc2cc[n-]c2c1: N | 350.5

Clc1c[nH]c2cc(-c3ccccc3)ccc12:

Clc1c[n-]c2cc(-c3ccccc3)ccc12: N | 338.6

Clc1c[nH]c2cc(Br)ccc12:

Clc1c[n-]c2cc(Br)ccc12: N | 335.8

Clc1c[nH]c2cc(Cc3ccccc3)ccc12:

Clc1c[n-]c2cc(Cc3ccccc3)ccc12: N | 340.4

Clc1ccc2c(C3CC3)c[nH]c2c1:

Clc1ccc2c(C3CC3)c[n-]c2c1: N | 343.5

Clc1ccc2c(Cc3ccccc3)c[nH]c2c1:

Clc1ccc2c(Cc3ccccc3)c[n-]c2c1: N | 341.6

Clc1ccc2c(Cl)c[nH]c2c1:

Clc1ccc2c(Cl)c[n-]c2c1: N | 336.4